Distorted molecules: computed positions (Å) and forces (eV/Å, ±0.009); atoms in the order of the SMILES, hydrogens last

# C#CC/N=C/C=C/OC(F)(F)F

Energy above the relaxed shape: 7.64 eV

{"atoms": ["C", "C", "C", "N", "C", "C", "C", "O", "C", "F", "F", "F", "H", "H", "H", "H", "H", "H"],
 "positions": [[1.0, 0.26, -4.74], [0.26, 0.04, -3.86], [-0.88, -0.18, -2.89], [-0.42, -0.7, -1.9], [-0.41, -0.1, -0.55], [-0.27, -0.69, 0.55], [-0.13, -0.02, 1.94], [0.59, -0.51, 2.89], [0.61, 0.11, 4.06], [1.38, 1.19, 3.91], [-0.74, 0.68, 4.37], [0.89, -0.72, 5.19], [1.82, 0.31, -5.54], [-1.8, -0.58, -3.09], [-1.25, 1.06, -2.65], [-0.77, 1.08, -0.54], [0.48, -1.85, 0.52], [-0.17, 1.0, 2.02]],
 "forces": [[5.66, 0.77, -5.62], [-5.45, -1.39, 2.97], [-1.06, 10.92, -7.49], [4.99, -4.94, 16.54], [-3.35, 5.17, -11.7], [5.97, -6.01, 11.25], [-1.3, -1.38, -7.24], [1.49, -4.22, 2.74], [-3.02, 1.8, 2.59], [-0.07, -1.1, 1.45], [3.32, -1.65, -0.62], [-0.14, 2.43, -3.78], [-2.09, 0.07, 2.03], [-2.14, -1.38, -2.03], [0.56, -2.26, -0.65], [0.75, -2.71, -0.24], [-2.95, 3.37, 0.13], [-1.16, 2.51, -0.33]]}

# O=C(O)COCc1cccs1

Energy above the relaxed shape: 0.24 eV

{"atoms": ["O", "C", "O", "C", "O", "C", "C", "C", "C", "C", "S", "H", "H", "H", "H", "H", "H", "H", "H"],
 "positions": [[-2.7, -0.69, -1.16], [-2.35, -0.97, -0.02], [-2.53, -2.2, 0.52], [-1.62, -0.1, 0.92], [-1.47, 1.23, 0.4], [-0.51, 1.39, -0.63], [0.84, 0.91, -0.26], [1.48, -0.15, -0.83], [2.8, -0.37, -0.27], [3.04, 0.52, 0.75], [1.74, 1.6, 0.99], [-2.98, -2.7, -0.18], [-0.64, -0.51, 1.22], [-2.21, -0.02, 1.8], [-0.86, 0.84, -1.5], [-0.57, 2.48, -0.82], [1.12, -0.74, -1.61], [3.51, -1.11, -0.54], [3.91, 0.6, 1.36]],
 "forces": [[0.42, -0.38, 1.65], [-0.33, -0.56, -1.94], [-0.22, 0.15, -0.42], [1.42, 1.72, -0.85], [-0.53, -0.96, 1.19], [-0.6, 0.84, 0.01], [-0.47, -0.24, -0.54], [2.21, 0.21, 1.15], [-1.34, 0.99, 0.47], [0.09, -0.29, -0.31], [0.29, 0.47, 0.52], [0.04, -0.05, 0.21], [-0.44, -0.11, -0.32], [-0.62, 0.23, 0.96], [0.09, 0.0, -0.37], [0.34, -0.84, -0.07], [-0.83, -0.72, -1.21], [0.25, -0.5, -0.32], [0.24, 0.02, 0.18]]}